Geometry and vibrations (calculated, gas phase, Å, at the energy minimum)

CO[C@@H]1OCCC[C@H]1C(C)C, C9H18O2:

29
CO[C@@H]1OCCC[C@H]1C(C)C C9H18O2
C 0.2402 2.5552 2.0825
H -2.0071 -2.0716 1.7668
H 1.0114 3.1943 1.6563
O -0.4064 1.7935 1.0779
H -0.5009 -2.4322 0.9365
H -0.5255 3.1643 2.5526
H -2.7060 -0.7611 -1.6481
H 0.0556 -1.4857 -1.9881
H 2.8631 0.1421 -0.0610
C 0.4371 0.8916 0.4547
O 1.4350 1.6228 -0.2355
C 1.7302 -0.1243 -1.8744
H 0.9475 0.2655 1.2085
C -0.3712 0.0295 -0.5031
C 2.3882 0.7614 -0.8343
H -1.9030 -2.2792 -1.2390
H 3.1482 1.4070 -1.2687
H 1.3420 0.5068 -2.6762
H 2.4716 -0.7975 -2.3086
H -3.3308 -1.7742 -0.3465
C -1.1260 -1.6203 1.3104
C -1.5482 -0.6750 0.1889
H -0.5782 -1.1026 2.0971
C 0.5914 -0.9104 -1.2335
C -2.4190 -1.4133 -0.8223
H -2.1523 0.1169 0.6350
H 0.6908 1.8980 2.8321
H -0.7896 0.7275 -1.2360
H 1.0119 -1.6290 -0.5237

Frequencies (harmonic, cm-1): 41, 95, 100, 155, 164, 204, 234, 247, 258, 276, 314, 354, 396, 434, 445, 488, 541, 583, 592, 824, 862, 886, 923, 927, 952, 972, 984, 1011, 1043, 1067, 1072, 1121, 1130, 1167, 1177, 1186, 1193, 1218, 1225, 1248, 1264, 1311, 1313, 1331, 1361, 1372, 1384, 1390, 1403, 1408, 1415, 1423, 1430, 1481, 1484, 1494, 1496, 1498, 1505, 1510, 1516, 1518, 1523, 2911, 2975, 3011, 3020, 3028, 3030, 3035, 3039, 3056, 3086, 3092, 3100, 3104, 3105, 3108, 3110, 3112, 3150
Zero-point energy: 165.8 kcal/mol
Entropy at 298.15 K (vibrations below 60 cm^-1 counted as 60): 445.5 J/(mol K)
Rotational constants (GHz): 1.287, 0.974, 0.641

COC1OCCO1, C4H8O3:

15
COC1OCCO1 C4H8O3
H -1.2620 0.3635 2.3206
H 0.8685 -2.1480 -0.6020
H 0.8844 1.8376 0.7896
C -0.4329 0.3044 1.6192
H 0.4560 -0.0565 2.1331
O 0.7060 -0.1400 -1.1068
H 1.9481 -1.5313 -1.8756
C 0.9438 -1.4893 -1.4671
H -0.6859 2.4756 1.3395
O -0.8044 -0.6030 0.5784
C -0.1797 1.6280 0.8887
C -0.5899 0.0602 -0.6345
O -0.7571 1.4072 -0.3962
H -1.3272 -0.2907 -1.3573
H 0.2321 -1.8175 -2.2297

Frequencies (harmonic, cm-1): 21, 109, 156, 201, 309, 519, 560, 716, 825, 868, 968, 978, 1011, 1027, 1083, 1133, 1173, 1177, 1189, 1240, 1242, 1261, 1336, 1381, 1390, 1414, 1481, 1501, 1522, 1526, 1542, 3016, 3067, 3073, 3087, 3091, 3117, 3147, 3154
Zero-point energy: 79.5 kcal/mol
Entropy at 298.15 K (vibrations below 60 cm^-1 counted as 60): 348.8 J/(mol K)
Rotational constants (GHz): 5.333, 2.268, 1.944

CO[C@@H]1OCCO[C@H](N(C)c2cccs2)[C@@H]1N, C11H18N2O3S:

35
CO[C@@H]1OCCO[C@H](N(C)c2cccs2)[C@@H]1N C11H18N2O3S
H -0.5987 4.7001 -1.2165
H -0.1592 -2.4620 -0.3590
H 1.1458 -2.4937 1.4763
N -1.9496 0.3491 -0.3068
H -2.7756 -1.5452 -0.4541
N 0.1354 -1.8033 -1.0667
H 0.4376 0.2287 -1.2726
C -2.2498 3.6934 -2.1572
C -1.1898 3.8020 -1.3117
C 0.3941 -0.5072 -0.4660
H 4.2724 0.0521 -0.1214
H -2.6544 4.4287 -2.8301
C -0.9339 2.6134 -0.5708
H 2.0835 0.6852 0.1765
C 1.7325 -0.3458 0.2930
H 4.1062 -1.1376 1.1881
C -1.8343 1.6111 -0.8570
C -2.7405 -0.6308 -1.0348
H -3.7565 -0.2506 -1.1383
C 3.9839 -0.9743 0.1180
O 1.6737 -0.4978 1.6937
H 1.4719 -1.9189 3.1170
H -0.4899 0.7078 1.0882
O -1.2123 -1.2062 1.2169
S -2.9613 2.1289 -2.0710
H -0.9193 -2.2218 2.9208
H 4.6136 -1.6648 -0.4342
C 1.0056 -1.6591 2.1661
H 0.9845 -2.1565 -1.4856
H -0.5518 -0.4867 3.0344
H -0.1273 2.5229 0.1389
H -2.3280 -0.8488 -2.0221
C -0.4623 -1.3781 2.4051
O 2.6481 -1.2236 -0.2879
C -0.7944 -0.1104 0.4305

Frequencies (harmonic, cm-1): 32, 48, 58, 82, 111, 132, 156, 183, 196, 217, 222, 241, 263, 297, 299, 312, 345, 356, 369, 386, 414, 467, 509, 538, 572, 607, 628, 667, 681, 727, 754, 765, 789, 832, 860, 873, 898, 912, 941, 953, 989, 1015, 1051, 1064, 1078, 1097, 1113, 1137, 1146, 1151, 1158, 1163, 1186, 1194, 1220, 1226, 1241, 1288, 1301, 1327, 1337, 1349, 1386, 1391, 1398, 1408, 1413, 1416, 1426, 1432, 1459, 1479, 1493, 1498, 1500, 1500, 1507, 1521, 1525, 1574, 1651, 3014, 3017, 3021, 3025, 3042, 3045, 3046, 3094, 3097, 3099, 3104, 3152, 3171, 3211, 3228, 3260, 3520, 3607
Zero-point energy: 184.8 kcal/mol
Entropy at 298.15 K (vibrations below 60 cm^-1 counted as 60): 545.8 J/(mol K)
Rotational constants (GHz): 0.767, 0.262, 0.233

CO[C@@H]1OCN[C@@H]2[C@@H](CN)CS[C@@]12C(C)(C)C, C12H24N2O2S:

41
CO[C@@H]1OCN[C@@H]2[C@@H](CN)CS[C@@]12C(C)(C)C C12H24N2O2S
H 0.6107 3.9803 1.4217
H 0.2095 1.5513 1.9313
H 0.5380 1.4323 -1.0541
O -1.1041 -1.7230 -2.0745
H -1.2934 3.2295 -0.0475
H 3.0117 -0.9916 -1.1996
O 1.0734 -1.3202 -1.6031
H 0.0809 -2.9919 -0.1043
H 1.1296 3.5042 -0.1923
H -1.1352 -1.4199 2.9501
C -2.2525 -1.8673 0.6690
C 0.5430 0.8752 -0.0948
C 1.0713 3.1690 0.8460
H 2.5290 0.8719 0.2799
C -0.5974 -0.1610 -0.2738
C -1.2760 2.3222 0.5564
N 2.4294 2.8469 1.2945
C -0.8042 -0.6563 2.2451
S -2.0238 0.9783 -0.4401
H -0.2177 0.0838 -2.3782
C 2.0911 -0.4154 -1.2451
H -1.8819 2.4915 1.4444
C 0.1527 -2.4148 0.8132
N 1.8121 0.1906 0.0466
H 1.1738 -2.0640 0.9283
H -1.6950 -2.7833 -3.6856
H -1.4745 0.1976 2.3510
H 3.0288 3.6566 1.2062
H 0.0701 -2.6082 -3.5392
C -0.8530 -1.2531 0.8365
H 2.4177 2.6040 2.2775
H -0.0874 -3.0733 1.6507
H 0.2089 -0.3691 2.5234
H -2.3595 -2.6748 1.3950
H 2.1723 0.3533 -2.0343
H -2.3949 -2.2788 -0.3254
H -0.9219 -1.2305 -4.0776
C -0.2285 -0.7458 -1.6525
H -3.0336 -1.1343 0.8600
C 0.1693 1.9437 0.9184
C -0.8887 -2.1057 -3.4232

Frequencies (harmonic, cm-1): 52, 74, 85, 110, 135, 155, 161, 176, 189, 214, 228, 241, 257, 276, 302, 320, 332, 347, 350, 367, 376, 398, 403, 422, 423, 450, 476, 503, 541, 574, 653, 673, 735, 746, 839, 852, 866, 891, 937, 945, 949, 958, 966, 987, 998, 1026, 1027, 1045, 1055, 1071, 1084, 1098, 1109, 1118, 1132, 1144, 1179, 1186, 1198, 1220, 1230, 1245, 1254, 1262, 1266, 1276, 1293, 1303, 1348, 1351, 1368, 1373, 1390, 1396, 1417, 1419, 1427, 1434, 1446, 1478, 1482, 1488, 1497, 1498, 1502, 1507, 1513, 1518, 1520, 1520, 1522, 1537, 1657, 2845, 2898, 2936, 2986, 3018, 3027, 3034, 3043, 3053, 3054, 3097, 3101, 3103, 3114, 3115, 3116, 3122, 3125, 3152, 3160, 3162, 3476, 3497, 3582
Zero-point energy: 229.0 kcal/mol
Entropy at 298.15 K (vibrations below 60 cm^-1 counted as 60): 552.1 J/(mol K)
Rotational constants (GHz): 0.604, 0.373, 0.333

CO[C@@H]1OCN[C@@H]2[C@H](CN)CS[C@]12C(C)(C)C, C12H24N2O2S:

41
CO[C@@H]1OCN[C@@H]2[C@H](CN)CS[C@]12C(C)(C)C C12H24N2O2S
C 0.3995 0.1627 0.4327
H 2.5425 1.7492 1.3931
C -1.3884 -1.4206 1.6159
C 2.3798 -1.3856 -0.0001
C -2.2524 -2.5404 -0.4975
H 0.4914 4.3539 1.8482
C 2.2513 0.7998 -1.1851
H 1.6323 0.4449 -2.0125
C 2.7815 0.7017 1.2403
H -1.8491 -2.1761 -2.4469
S 0.0555 -0.4669 2.1242
H -3.0983 -1.8442 -0.5030
H -2.2821 -0.7967 1.6483
H 3.4637 -1.4111 -0.1175
H 1.9498 -1.8920 -0.8641
O 0.3639 2.4247 1.2754
H -0.2819 -2.6512 0.2903
H -2.6018 1.7352 -1.2653
H -2.5628 -3.6150 -2.2090
N -1.4367 0.0392 -1.3399
C -2.2542 0.9526 -0.5848
H 0.2159 -1.1343 -1.3142
N -1.8674 -2.9834 -1.8363
H 2.1242 1.8784 -1.0928
H 0.0098 2.0024 -0.6755
H -1.1520 3.8345 1.4034
H 0.0621 4.1316 0.1365
O -1.5790 1.5259 0.5285
H 2.6376 0.1740 2.1830
C -1.0692 -1.8981 0.2088
C -0.4514 -0.7214 -0.5632
H 3.8351 0.6156 0.9696
H -1.5111 -2.2509 2.3100
H -3.1190 0.4431 -0.1612
C -0.1794 1.5858 0.3265
C 1.9324 0.0756 0.1276
H 2.1214 -1.9472 0.8961
H 3.2913 0.6145 -1.4554
C -0.0952 3.7601 1.1541
H -0.9506 0.5453 -2.0655
H -2.5590 -3.4156 0.0773

Frequencies (harmonic, cm-1): 52, 71, 89, 100, 135, 140, 163, 180, 198, 213, 226, 230, 240, 256, 278, 297, 299, 311, 324, 332, 357, 366, 387, 408, 430, 437, 513, 521, 566, 606, 638, 695, 752, 772, 782, 816, 842, 871, 912, 945, 948, 950, 964, 969, 994, 1002, 1022, 1041, 1054, 1062, 1075, 1083, 1091, 1122, 1128, 1146, 1175, 1182, 1184, 1200, 1233, 1241, 1250, 1256, 1264, 1268, 1289, 1291, 1324, 1358, 1378, 1382, 1396, 1400, 1413, 1419, 1428, 1431, 1438, 1479, 1489, 1490, 1494, 1495, 1498, 1505, 1510, 1514, 1522, 1524, 1529, 1535, 1655, 2939, 2998, 3006, 3021, 3022, 3035, 3038, 3047, 3055, 3072, 3084, 3093, 3099, 3102, 3105, 3108, 3112, 3118, 3126, 3151, 3159, 3502, 3551, 3588
Zero-point energy: 228.7 kcal/mol
Entropy at 298.15 K (vibrations below 60 cm^-1 counted as 60): 559.0 J/(mol K)
Rotational constants (GHz): 0.596, 0.394, 0.334

CO[C@@H]1OCNC[C@@H]1NO, C5H12N2O3:

22
CO[C@@H]1OCNC[C@@H]1NO C5H12N2O3
C -0.4266 0.7796 -0.2048
C -0.6909 -1.1002 -1.6051
H 3.2166 1.3718 1.7318
C 1.0349 0.4090 0.0155
O -0.8830 0.3149 -1.4493
N 0.6679 -1.5244 -1.4717
O -1.1534 0.2364 0.8652
C 1.2224 -1.0939 -0.1900
H -3.0287 0.3761 -0.0137
O 2.7990 0.5308 1.5378
H 1.6187 0.9475 -0.7337
H 1.2206 -1.1501 -2.2326
C -2.4994 0.6792 0.8892
H -2.9659 0.2254 1.7579
H -1.0618 -1.3264 -2.5996
H -0.5575 1.8646 -0.2304
N 1.4264 0.9138 1.3227
H 0.7028 -1.6346 0.6039
H 2.2765 -1.3529 -0.1390
H -1.2890 -1.6207 -0.8555
H -2.5420 1.7673 0.9798
H 0.9123 0.3870 2.0216

Frequencies (harmonic, cm-1): 85, 104, 137, 161, 174, 232, 256, 323, 349, 365, 378, 449, 499, 620, 628, 701, 796, 894, 908, 939, 952, 994, 1015, 1061, 1080, 1118, 1162, 1184, 1186, 1189, 1204, 1233, 1264, 1304, 1342, 1360, 1368, 1391, 1398, 1417, 1419, 1479, 1491, 1495, 1499, 1504, 1514, 1522, 3021, 3044, 3050, 3058, 3065, 3096, 3132, 3147, 3151, 3491, 3525, 3841
Zero-point energy: 119.7 kcal/mol
Entropy at 298.15 K (vibrations below 60 cm^-1 counted as 60): 409.5 J/(mol K)
Rotational constants (GHz): 1.756, 1.179, 0.806